Calculated conformers of CNc1coc(CO)n1 (gas phase, atoms numbered as in the SMILES, hydrogens last, from a machine-learned potential, ±0.1 kcal/mol)

| conformer | shape | ΔE (kcal/mol) |
| --- | --- | --- |
| 1 | C1-N2-C3-C4 -17°; O5-C6-C7-O8 178°; C6-C7-O8-H17 5°; hydrogen bond O8-H···N9 2.15 Å | 0.00 |
| 2 | C1-N2-C3-C4 16°; O5-C6-C7-O8 -55°; C6-C7-O8-H17 57° | 1.36 |
| 3 | C1-N2-C3-C4 147°; O5-C6-C7-O8 -180°; C6-C7-O8-H17 -2°; hydrogen bond O8-H···N9 2.14 Å | 1.86 |
| 4 | C1-N2-C3-C4 17°; O5-C6-C7-O8 -67°; C6-C7-O8-H17 175° | 2.88 |
| 5 | C1-N2-C3-C4 146°; O5-C6-C7-O8 -56°; C6-C7-O8-H17 58° | 3.20 |